Computed conformers (isolated molecules, atoms numbered as in the SMILES, hydrogens last, ±0.4 kJ/mol)

COC1(/C=C/c2ccccc2[N+](=O)[O-])CCCCC1

conformer,shape,energy above the lowest (kJ/mol)
1,C1-O2-C3-C4 -68°; O2-C3-C4-C5 122°; C4-C5-C6-C7 -38°; C10-C11-N12-O13 149°; O2 on C3 axial; C4 on C3 equatorial,0.00
2,C1-O2-C3-C4 72°; O2-C3-C4-C5 16°; C4-C5-C6-C7 -34°; C10-C11-N12-O13 144°; O2 on C3 axial; C4 on C3 equatorial,0.14
3,C1-O2-C3-C4 -69°; O2-C3-C4-C5 127°; C4-C5-C6-C7 34°; C10-C11-N12-O13 31°; O2 on C3 axial; C4 on C3 equatorial,1.21
4,C1-O2-C3-C4 -70°; O2-C3-C4-C5 115°; C4-C5-C6-C7 36°; C10-C11-N12-O13 32°; O2 on C3 equatorial; C4 on C3 axial,3.07
5,C1-O2-C3-C4 -69°; O2-C3-C4-C5 130°; C4-C5-C6-C7 39°; C10-C11-N12-O13 145°; O2 on C3 axial; C4 on C3 equatorial,3.13

COC1(/C=C\c2ccccc2[N+](=O)[O-])CCCCC1

conformer,shape,energy above the lowest (kJ/mol)
1,C1-O2-C3-C4 68°; O2-C3-C4-C5 60°; C4-C5-C6-C7 99°; C10-C11-N12-O13 -31°; O2 on C3 equatorial; C4 on C3 axial,0.00
2,C1-O2-C3-C4 -57°; O2-C3-C4-C5 -73°; C4-C5-C6-C7 66°; C10-C11-N12-O13 -23°; O2 on C3 equatorial; C4 on C3 axial,1.62
3,C1-O2-C3-C4 69°; O2-C3-C4-C5 14°; C4-C5-C6-C7 50°; C10-C11-N12-O13 35°; O2 on C3 equatorial; C4 on C3 axial,1.97
4,C1-O2-C3-C4 169°; O2-C3-C4-C5 -7°; C4-C5-C6-C7 119°; C10-C11-N12-O13 140°; O2 on C3 equatorial; C4 on C3 axial,7.34
5,C1-O2-C3-C4 -66°; O2-C3-C4-C5 123°; C4-C5-C6-C7 102°; C10-C11-N12-O13 -43°; O2 on C3 equatorial; C4 on C3 axial,11.23